Enthalpies of homolysis, calculated (isolated molecules, 298.15 K, some bonds left out, machine-learned potential, ±1.9 kJ/mol):

CC(=N)OCCl

| bond | radicals formed | enthalpy of homolysis (kJ/mol) |
| --- | --- | --- |
| N-H | CC(=[N])OCCl + [H] | 414 |
| C-H | CC(=N)O[CH]Cl + [H] | 406 |
| C-H | [CH2]C(=N)OCCl + [H] | 403 |
| C-C | [CH3] + N=[C]OCCl | 400 |
| C-O | C[C]=N + [O]CCl | 393 |
| C-Cl | [CH2]OC(C)=N + [Cl] | 342 |
| C-O | CC(=N)[O] + [CH2]Cl | 320 |

CCCNCCO

| bond | radicals formed | enthalpy of homolysis (kJ/mol) |
| --- | --- | --- |
| O-H | CCCNCC[O] + [H] | 443 |
| C-H | [CH2]CCNCCO + [H] | 422 |
| C-H | C[CH]CNCCO + [H] | 414 |
| C-O | [CH2]CNCCC + [OH] | 403 |
| N-H | CCC[N]CCO + [H] | 393 |
| C-H | CCCNC[CH]O + [H] | 392 |
| C-H | CC[CH]NCCO + [H] | 388 |
| C-H | CCCN[CH]CO + [H] | 388 |
| C-C | [CH3] + [CH2]CNCCO | 375 |
| C-N | CCC[NH] + [CH2]CO | 354 |
| C-N | [CH2]CC + [NH]CCO | 347 |
| C-C | [CH2]C + [CH2]NCCO | 341 |
| C-C | [CH2]NCCC + [CH2]O | 339 |

COCOC(=O)O

| bond | radicals formed | enthalpy of homolysis (kJ/mol) |
| --- | --- | --- |
| C-O | COCO[C]=O + [OH] | 464 |
| O-H | COCOC([O])=O + [H] | 461 |
| C-O | COC[O] + O=[C]O | 413 |
| C-H | CO[CH]OC(=O)O + [H] | 413 |
| C-H | [CH2]OCOC(=O)O + [H] | 410 |
| C-O | [CH2]OC + [O]C(=O)O | 379 |
| C-O | C[O] + [CH2]OC(=O)O | 376 |
| C-O | [CH3] + [O]COC(=O)O | 348 |

[N-]=[N+]=NCC(=O)OCF

| bond | radicals formed | enthalpy of homolysis (kJ/mol) |
| --- | --- | --- |
| C-F | [CH2]OC(=O)CN=[N+]=[N-] + [F] | 481 |
| C-H | [N-]=[N+]=NCC(=O)O[CH]F + [H] | 427 |
| C-O | [N-]=[N+]=NC[C]=O + [O]CF | 393 |
| C-H | [N-]=[N+]=N[CH]C(=O)OCF + [H] | 346 |
| C-C | [CH2]N=[N+]=[N-] + O=[C]OCF | 345 |
| C-N | [N]=[N+]=[N-] + [CH2]C(=O)OCF | 274 |

CCSSCCCO

| bond | radicals formed | enthalpy of homolysis (kJ/mol) |
| --- | --- | --- |
| O-H | CCSSCCC[O] + [H] | 438 |
| C-H | [CH2]CSSCCCO + [H] | 417 |
| C-H | CCSSC[CH]CO + [H] | 408 |
| C-H | CCSSCC[CH]O + [H] | 399 |
| C-O | [CH2]CCSSCC + [OH] | 393 |
| C-H | C[CH]SSCCCO + [H] | 390 |
| C-H | CCSS[CH]CCO + [H] | 387 |
| C-C | [CH2]CSSCC + [CH2]O | 359 |
| C-C | [CH2]SSCC + [CH2]CO | 353 |
| C-C | [CH3] + [CH2]SSCCCO | 350 |
| S-S | CC[S] + OCCC[S] | 273 |
| C-S | CCS[S] + [CH2]CCO | 248 |
| C-S | [CH2]C + OCCCS[S] | 242 |

Cc1cc(C=O)no1

| bond | radicals formed | enthalpy of homolysis (kJ/mol) |
| --- | --- | --- |
| C-H | Cc1[c]c(C=O)no1 + [H] | 514 |
| C-C | [CH3] + O=Cc1c[c]on1 | 476 |
| C-C | Cc1c[c]no1 + [CH]=O | 423 |
| C-H | Cc1cc([C]=O)no1 + [H] | 389 |
| C-H | [CH2]c1cc(C=O)no1 + [H] | 379 |

C=C(C)CC(F)CCO

| bond | radicals formed | enthalpy of homolysis (kJ/mol) |
| --- | --- | --- |
| C-F | C=C(C)C[CH]CCO + [F] | 478 |
| C-H | [CH]=C(C)CC(F)CCO + [H] | 469 |
| O-H | C=C(C)CC(F)CC[O] + [H] | 438 |
| C-H | C=C(C)CC(F)[CH]CO + [H] | 421 |
| C-C | C=[C]C + [CH2]C(F)CCO | 415 |
| C-C | C=[C]CC(F)CCO + [CH3] | 415 |
| C-H | C=C(C)C[C](F)CCO + [H] | 410 |
| C-O | [CH2]CC(F)CC(=C)C + [OH] | 395 |
| C-H | C=C(C)CC(F)C[CH]O + [H] | 393 |
| C-C | C=C(C)C[CH]F + [CH2]CO | 386 |
| C-H | [CH2]C(=C)CC(F)CCO + [H] | 370 |
| C-C | [CH2]C(F)CC(=C)C + [CH2]O | 368 |
| C-H | C=C(C)[CH]C(F)CCO + [H] | 367 |
| C-C | [CH2]C(=C)C + OCC[CH]F | 328 |

COCCC(=N)OC

| bond | radicals formed | enthalpy of homolysis (kJ/mol) |
| --- | --- | --- |
| N-H | COCCC(=[N])OC + [H] | 414 |
| C-H | [CH2]OC(=N)CCOC + [H] | 414 |
| C-O | COCC[C]=N + C[O] | 411 |
| C-H | [CH2]OCCC(=N)OC + [H] | 404 |
| C-C | [CH2]COC + CO[C]=N | 399 |
| C-H | CO[CH]CC(=N)OC + [H] | 398 |
| C-H | COC[CH]C(=N)OC + [H] | 393 |
| C-O | C[O] + [CH2]CC(=N)OC | 360 |
| C-O | [CH3] + COC(=N)CC[O] | 354 |
| C-C | [CH2]OC + [CH2]C(=N)OC | 339 |
| C-O | COCCC(=N)[O] + [CH3] | 332 |